Reaction enthalpies from bond strengths, computed (isolated molecules, 298.15 K, bond dissociation enthalpies in kJ/mol, machine-learned potential, ±2 kJ/mol)

N#Cc1c(S)cccc1S + ClCl → Cl + N#Cc1c(S)ccc(Cl)c1S; broken H-C in N#Cc1c(S)cccc1S 479.3, Cl-Cl in ClCl 242.0; formed H-Cl in Cl 431.1, C-Cl in N#Cc1c(S)ccc(Cl)c1S 406.0; ΔH 721.3 - 837.1 = -115.8 kJ/mol